Distorted molecules: calculated positions (Å) and forces (eV/Å, ±0.009); atoms in the order of the SMILES, hydrogens last

# CP(C)[C@@H]1C(=O)NC(=O)[C@H]1OC(F)(F)F

Energy above the relaxed shape: 5.194 eV

atom  x (Å)   y (Å)   z (Å)   Fx (eV/Å)  Fy (eV/Å)  Fz (eV/Å)
C1    1.150   -1.488  -1.398  5.874      -10.653    4.156
P2    0.578   -0.038  -1.612  -2.085     9.924      0.632
C3    2.167   1.070   -1.733  -1.968     -2.627     -0.128
C4    0.074   0.631   0.261   -1.364     -2.257     -2.181
C5    1.081   0.179   1.271   2.818      1.190      -0.182
O6    2.279   0.545   1.418   -3.284     -0.881     -0.428
N7    0.493   -0.804  2.000   1.553      -4.675     3.265
C8    -0.830  -1.199  1.688   5.094      8.946      -5.324
O9    -1.476  -1.947  2.182   -5.413     -7.436     4.649
C10   -1.358  -0.105  0.596   9.189      -2.574     0.888
O11   -2.142  0.669   1.213   -5.706     4.890      2.359
C12   -3.131  1.251   0.440   4.395      5.627      2.037
F13   -2.514  2.156   -0.576  -1.386     -2.778     1.656
F14   -3.861  0.401   -0.086  -2.281     -1.207     -1.539
F15   -3.702  2.180   1.252   -0.356     -1.895     -1.104
H16   2.043   -1.781  -0.442  -1.908     1.407      -2.629
H17   1.614   -1.946  -2.299  -0.144     0.610      0.358
H18   0.509   -2.330  -1.051  -0.534     0.930      -0.534
H19   2.866   0.949   -0.969  0.992      -0.746     1.314
H20   2.576   0.904   -2.674  0.985      -0.725     -1.658
H21   1.937   2.060   -1.759  -1.299     2.868      0.147
H22   -0.083  1.681   0.141   0.203      0.600      0.018
H23   1.088   -1.556  2.703   -2.017     3.236      -2.638
H24   -1.759  -0.606  -0.172  -1.359     -1.776     -3.136

Bond to hydrogen, length, relaxed length, force on H away from its neighbour:
C1–H16 1.341 1.092 -3.453
C1–H17 1.112 1.089 -0.601
C1–H18 1.114 1.090 -0.562
C3–H19 1.043 1.088 1.715
C3–H20 1.039 1.089 2.004
C3–H21 1.017 1.089 3.083
C4–H22 1.068 1.088 0.558
N7–H23 1.189 1.008 -4.616
C10–H24 1.001 1.090 3.840

# CO/C=C/c1ccccc1

Energy above the relaxed shape: 9.326 eV

atom  x (Å)   y (Å)   z (Å)   Fx (eV/Å)  Fy (eV/Å)  Fz (eV/Å)
C1    -3.729  -0.098  0.529   -1.850     -1.601     0.459
O2    -3.064  -1.336  0.051   3.283      2.262      0.196
C3    -1.449  -1.105  -0.074  -8.255     -4.252     -0.866
C4    -0.974  0.017   0.215   0.980      3.303      0.423
C5    0.308   0.301   -0.175  11.224     -0.464     0.495
C6    1.232   1.138   0.666   0.365      -0.394     1.296
C7    2.780   1.166   0.705   -12.695    -23.433    -14.844
C8    3.326   0.193   -0.411  0.150      4.583      4.555
C9    2.545   -0.638  -1.217  0.292      8.396      8.067
C10   1.290   -0.683  -1.005  -11.594    -0.599     0.907
H11   -4.872  -0.465  0.588   2.520      1.033      -0.219
H12   -3.414  0.065   1.624   -0.323     0.312      -1.786
H13   -3.684  0.838   -0.173  0.339      -1.837     1.331
H14   -1.121  -1.927  -0.660  0.412      -0.351     0.094
H15   -1.392  0.871   0.653   -1.422     0.508      0.815
H16   0.836   1.671   1.637   0.119      -0.638     -2.250
H17   3.038   1.862   1.014   8.930      19.335     9.391
H18   4.394   0.235   -0.316  0.476      -0.534     -0.990
H19   2.900   -1.221  -1.781  5.381      -8.084     -7.662
H20   0.660   -1.615  -1.459  1.667      2.456      0.588

Bond to hydrogen, length, relaxed length, force on H away from its neighbour:
C1–H11 1.202 1.084 -2.723
C1–H12 1.151 1.091 -1.743
C1–H13 1.171 1.091 -2.253
C3–H14 1.061 1.081 0.347
C4–H15 1.047 1.081 1.323
C6–H16 1.176 1.083 -2.186
C7–H17 0.804 1.081 23.212
C8–H18 1.073 1.080 0.365
C9–H19 0.885 1.081 12.361
C10–H20 1.213 1.081 -2.973